## Electron affinities of radicals, computed (gas phase, 298.15 K, ±0.02 eV)

| radical | anion | electron affinity (eV) |
| --- | --- | --- |
| O=[N+]([O-])C1=NC=N[N]1 | O=[N+]([O-])c1ncn[n-]1 | 4.535 |
| O=[N+]([O-])C1=N[N]N=N1 | O=[N+]([O-])c1nn[n-]n1 | 5.192 |
| O=[N+]([O-])C1=NN=N[N]1 | O=[N+]([O-])c1nnn[n-]1 | 5.192 |
| [O]c1csnc1[N+](=O)[O-] | O=[N+]([O-])c1nscc1[O-] | 3.176 |
| [O]B(O)C1(Cl)CCC1 | [O-]B(O)C1(Cl)CCC1 | 3.370 |
| [O]B(O)C1CCCCN1 | [O-]B(O)C1CCCCN1 | 3.140 |
| OB(O)C1CCCC[N]1 | OB(O)C1CCCC[N-]1 | 1.288 |
| [O]B(O)C1CCCCO1 | [O-]B(O)C1CCCCO1 | 3.062 |